Distorted molecules, calculated positions (Å) and forces (eV/Å, ±0.009). Atoms in the order of the SMILES, hydrogens last

# CC#CC[C@@H](N)C#N

Energy above the relaxed shape: 2.70 eV

Positions:
C1 0.17 1.41 -2.65
C2 -0.06 0.41 -1.62
C3 -0.13 -0.36 -0.82
C4 -0.50 -1.31 0.22
C5 -0.16 -0.79 1.67
N6 1.27 -0.59 1.70
C7 -0.91 0.27 2.10
N8 -1.70 1.10 2.32
H9 -0.66 2.14 -2.89
H10 0.40 1.11 -3.57
H11 0.96 2.22 -2.23
H12 -1.63 -1.69 0.14
H13 0.06 -2.24 -0.08
H14 -0.17 -1.74 2.40
H15 1.64 0.15 0.81
H16 1.47 -0.23 2.68

Forces:
C1 -0.14 4.79 3.87
C2 1.13 8.50 -9.14
C3 -2.10 -7.77 8.70
C4 -1.65 -1.74 -0.12
C5 2.88 -6.13 -0.95
N6 2.45 3.18 -1.52
C7 -3.37 2.92 0.63
N8 0.71 -0.29 0.15
H9 0.08 -1.08 0.86
H10 1.55 -1.74 -3.19
H11 -1.28 -2.10 -1.11
H12 2.20 1.32 0.14
H13 -0.17 0.65 1.23
H14 -1.05 1.99 -1.37
H15 -1.56 -2.43 3.82
H16 0.33 -0.07 -2.00

# C=C(N)/C=C\Cc1ccccc1

Energy above the relaxed shape: 5.68 eV

Positions:
C1 0.59 3.70 -1.69
C2 0.48 2.30 -1.05
N3 1.38 1.39 -1.01
C4 -0.98 1.92 -1.13
C5 -1.55 0.67 -1.00
C6 -0.89 -0.54 -1.07
C7 -0.30 -1.33 0.12
C8 -0.27 -0.46 1.30
C9 0.06 -1.10 2.49
C10 0.55 -2.40 2.49
C11 0.42 -3.23 1.35
C12 0.00 -2.56 0.15
H13 1.61 3.89 -1.77
H14 -0.02 4.27 -1.76
H15 2.22 1.77 -0.97
H16 1.26 0.72 -0.35
H17 -1.70 2.77 -1.16
H18 -2.61 0.75 -0.77
H19 -1.46 -1.47 -1.57
H20 -0.10 -0.54 -1.84
H21 -0.78 0.44 1.22
H22 0.09 -0.58 3.59
H23 0.78 -3.00 3.44
H24 0.83 -4.21 1.28
H25 -0.03 -3.22 -0.70

Forces:
C1 13.86 -17.84 4.76
C2 -7.46 7.95 -4.89
N3 0.12 -1.87 -1.36
C4 0.20 -0.56 1.39
C5 -1.57 4.63 0.48
C6 2.33 -7.53 -2.85
C7 -2.51 9.57 1.23
C8 0.25 -4.07 -0.10
C9 0.92 2.04 3.02
C10 -0.46 -3.68 0.96
C11 0.51 3.06 -0.45
C12 2.13 -7.40 1.06
H13 1.33 1.22 -0.57
H14 -13.53 11.83 -1.51
H15 4.89 1.52 0.07
H16 -0.44 -2.60 2.16
H17 0.83 -0.60 0.19
H18 -0.09 -0.50 -0.39
H19 0.03 2.26 0.78
H20 -0.10 0.53 0.55
H21 -0.31 1.68 0.16
H22 -0.33 -0.94 -3.02
H23 -0.13 1.61 -1.35
H24 -0.16 -0.49 0.29
H25 -0.29 0.17 -0.58